# Reaction enthalpies from bond strengths (calculated, isolated molecules, 298.15 K, bond dissociation enthalpies in kJ/mol, machine-learned potential, ±2 kJ/mol)

COC(=O)c1cnc(SC)cn1 + CCl (chloromethane) -> CSC (dimethyl sulfide) + COC(=O)c1cnc(Cl)cn1
Broken: S-C in COC(=O)c1cnc(SC)cn1 358, C-Cl in CCl (chloromethane) 350
Formed: S-C in CSC (dimethyl sulfide) 304, C-Cl in COC(=O)c1cnc(Cl)cn1 387
ΔH = 708 - 691 = 17 kJ/mol